**Computed geometry (gas phase, Å, at the energy minimum)**

42
C13H20N6O2S
N 1.46 -2.13 2.22
C 0.06 -2.55 2.35
C -2.97 2.58 -3.76
H -0.48 0.69 -5.69
H 1.43 -1.15 -0.29
C -1.82 0.74 -2.50
H -2.64 0.04 -2.69
C -1.26 0.85 -4.95
C -0.57 -1.00 0.51
H -1.69 -2.74 1.11
H -3.34 3.60 -3.70
C -1.21 -0.85 -0.85
H -2.09 0.19 -5.20
O -1.29 0.45 -1.19
C -0.74 0.54 -3.55
C 1.56 -0.73 1.81
N 3.47 1.63 4.45
H 2.85 2.09 6.34
C -0.65 -2.44 1.01
H -0.47 -1.93 3.10
H 1.07 -0.06 2.53
H -3.81 1.94 -4.02
H -0.41 -0.50 -3.51
H -1.10 -0.34 1.19
N 3.76 0.19 2.57
H 0.10 1.19 -3.31
S -1.78 2.56 -5.12
C 0.89 -0.55 0.45
H 1.91 -2.22 3.12
H 3.50 -0.66 0.77
H -1.52 2.83 -2.19
C 3.02 -0.39 1.71
H -3.09 2.22 -1.65
N 2.55 -0.40 4.60
H -0.18 -3.10 0.29
H 0.05 -3.58 2.70
C -2.34 2.16 -2.44
N 2.87 1.40 5.60
H 0.95 0.50 0.15
O -1.60 -1.75 -1.55
C 3.24 0.48 3.82
N 2.32 0.22 5.73

Structure: O=C(OC1CCSCC1)[C@H]1CCN[C@@H](/C=N\c2nn[nH]n2)C1

19
C6H6F3N3O
H -0.20 1.83 -1.26
F -4.36 0.15 0.45
C 3.73 -0.24 -0.31
C -0.00 -0.00 -0.01
O 2.14 1.31 -1.21
N -1.94 0.90 -0.38
H 4.27 -0.22 -1.25
C -0.60 1.05 -0.66
N 1.33 -0.37 0.06
H 4.24 0.41 0.40
H 1.53 -1.19 0.60
H -2.69 1.49 -0.69
C -3.39 -0.66 0.91
C 2.35 0.31 -0.55
N -0.92 -0.77 0.65
F -3.45 -0.65 2.24
H 3.72 -1.25 0.08
F -3.68 -1.90 0.51
C -2.07 -0.19 0.40

Structure: CC(=O)Nc1c[nH]c(C(F)(F)F)n1

30
C12H16ClN
H -1.27 0.21 -2.96
H -1.63 -2.52 0.59
C -0.94 2.69 -1.75
H -0.31 -1.36 -1.05
H 2.11 1.08 -1.56
H -1.14 0.57 1.31
H 1.59 2.54 -0.72
C -0.89 -2.26 1.35
H -0.69 3.26 -2.65
H 1.70 -1.36 4.06
C -0.35 0.66 -0.40
H -1.99 2.40 -1.80
H 1.87 -0.36 1.80
C -0.04 1.46 -1.66
C -0.25 0.60 -2.91
C 0.22 -0.75 -0.33
H -0.08 1.20 -3.80
H 1.66 2.50 -2.49
C 0.98 -1.61 3.29
C 0.13 -1.37 1.03
C 1.42 1.92 -1.60
H -1.79 -3.51 2.85
C -1.00 -2.82 2.61
Cl -0.17 -3.19 5.16
C -0.06 -2.49 3.58
C 1.06 -1.05 2.02
H 1.26 -0.72 -0.66
H 0.44 -0.25 -2.95
H -0.81 3.33 -0.88
N -1.04 1.20 0.52

Structure: CC(C)(C)C(=N)Cc1ccc(Cl)cc1

15
C6H7NO
O 1.66 0.59 0.69
C 0.71 2.61 0.65
H 2.80 2.19 1.34
C -0.23 1.66 0.17
N -1.16 -1.15 -0.60
C 0.39 0.45 0.21
H -1.72 -2.62 -1.96
C -0.01 -0.90 -0.14
H -2.32 -2.85 -0.33
H -1.24 1.83 -0.17
H 0.75 -1.67 0.03
C -1.45 -2.53 -0.91
H -0.61 -3.21 -0.70
H 0.58 3.67 0.77
C 1.84 1.91 0.95

Structure: C/N=C/c1ccco1

24
C8H13NO2
C 2.66 -2.09 -1.06
H 2.97 -3.13 -1.11
H -0.54 1.60 1.48
H -2.89 2.31 1.13
H -0.55 1.28 -1.54
H 0.50 2.35 -0.63
H 3.50 -1.47 -0.76
O 1.36 -2.94 0.74
C -1.54 -0.09 0.64
C 1.57 -2.02 -0.03
C 1.04 0.32 -0.58
C -1.05 1.34 0.54
O 2.10 0.53 -1.12
C -0.03 1.39 -0.58
H -2.30 -0.19 1.42
H -2.71 2.08 -0.61
H -2.01 -0.37 -0.30
H -1.80 3.35 0.21
H -0.04 -0.85 1.98
C -0.40 -1.03 0.96
H 2.33 -1.73 -2.03
N 0.72 -0.90 0.02
C -2.18 2.33 0.31
H -0.72 -2.07 0.93

Structure: CC(=O)N1CC[C@H](C)CC1=O

28
C12H8N6O2
H 2.85 -2.23 -0.73
C -0.29 -1.74 0.37
C -2.15 -0.34 0.48
H -0.12 2.33 1.31
C 0.37 1.08 -1.64
H 0.13 4.46 -0.04
C 2.01 -2.21 -0.05
N 0.16 1.11 -0.32
H 3.10 -3.03 1.60
O -3.10 0.26 -0.22
C 0.42 3.34 -1.86
C 0.20 3.48 -0.50
C 1.05 -2.68 2.11
N -3.62 1.22 0.70
C 0.48 -0.22 -2.34
H 0.43 -0.13 -3.42
H -1.05 -2.21 2.30
C -0.18 -2.22 1.66
N -2.03 0.10 1.69
O -1.51 -1.29 -0.16
C 2.14 -2.66 1.26
H 0.52 4.20 -2.51
N 0.67 -1.39 -1.87
H 1.14 -3.05 3.12
C 0.07 2.32 0.24
N 0.50 2.14 -2.45
C 0.79 -1.72 -0.51
N -2.98 1.09 1.76

Structure: C(=N/c1ccccc1Oc1nnno1)/c1ncccn1